## Reaction energies (computed, gas phase, 298.15 K, ±0.9 kcal/mol)

reaction: type | reaction enthalpy (kcal/mol) | ΔG (kcal/mol)
- CN=C(CC=O)c1ccc(C)c(Cl)c1 + Cl → CN=C(CC=O)c1ccc(C)cc1 + ClCl: reverse of the chlorination of the aromatic ring | 29.9 | 28.7
- CN=C(CC(O)OC)c1ccc(C)cc1 → CN=C(CC=O)c1ccc(C)cc1 + CO: reverse of the addition of methanol to the carbonyl group | 15.7 | 1.9
- CN=C(CC=O)c1ccc(C)cc1[N+](=O)[O-] + O → CN=C(CC=O)c1ccc(C)cc1 + O[N+](=O)[O-]: reverse of the nitration of the aromatic ring with nitric acid | 28.3 | 26.7
- CN=CCC(=NC)c1ccc(C)cc1 + O → CN=C(CC=O)c1ccc(C)cc1 + CN: reverse of the imine formation with methylamine | 5.8 | 4.2
- CN=C(CC(O)C#N)c1ccc(C)cc1 → CN=C(CC=O)c1ccc(C)cc1 + C#N: reverse of the addition of hydrogen cyanide to the carbonyl group | 18.0 | 5.9
- CN=C(CC=NO)c1ccc(C)cc1 + O → CN=C(CC=O)c1ccc(C)cc1 + NO: reverse of the oxime formation | 13.3 | 11.5
- CN=C(CCO)c1ccc(C)cc1 → CN=C(CC=O)c1ccc(C)cc1 + [H][H]: reverse of the hydrogenation of the C=O bond | 20.3 | 10.9
- CN=C(CC=O)c1ccc(C)c([N+](=O)[O-])c1 + O → CN=C(CC=O)c1ccc(C)cc1 + O[N+](=O)[O-]: reverse of the nitration of the aromatic ring with nitric acid | 28.4 | 26.2
- CC(=O)Nc1ccc2ccc(C(C)Cl)nc2c1 → C=Cc1ccc2ccc(NC(C)=O)cc2n1 + Cl: reverse of the addition of hydrogen chloride to the C=C bond | 14.6 | 3.6
- C=Cc1ccc2ccc(NC(C)=O)c(Cl)c2n1 + Cl → C=Cc1ccc2ccc(NC(C)=O)cc2n1 + ClCl: reverse of the chlorination of the aromatic ring | 29.2 | 28.3
- C=Cc1ccc2ccc(NC=O)cc2n1 + CC → C=Cc1ccc2ccc(NC(C)=O)cc2n1 + C: reverse of the exchange of groups with methane | -8.7 | -8.6
- CC(=O)Nc1ccc2ccc(C(Br)CBr)nc2c1 → C=Cc1ccc2ccc(NC(C)=O)cc2n1 + BrBr: reverse of the addition of bromine to the C=C bond | 27.1 | 15.2
- CC(=O)Nc1ccc2ccc(C3CC=CCC3)nc2c1 → C=Cc1ccc2ccc(NC(C)=O)cc2n1 + C=CC=C: reverse of the Diels-Alder reaction with 1,3-butadiene | 38.2 | 23.3
- C=Cc1ccc2ccc(N)cc2n1 + CC(=O)O → C=Cc1ccc2ccc(NC(C)=O)cc2n1 + O: reverse of the hydrolysis of the C(=O)-N bond | -0.9 | 0.5
- C=Cc1cc([N+](=O)[O-])c2ccc(NC(C)=O)cc2n1 + O → C=Cc1ccc2ccc(NC(C)=O)cc2n1 + O[N+](=O)[O-]: reverse of the nitration of the aromatic ring with nitric acid | 25.5 | 24.0
- C=C + CC(=O)Nc1ccc2ccc(C)nc2c1 → C=Cc1ccc2ccc(NC(C)=O)cc2n1 + C: reverse of the exchange of groups with methane | -6.4 | -4.9
- C=CC(Cc1cccc([N+](=O)[O-])c1)OC=CC#CC + O → C=CC(Cc1ccccc1)OC=CC#CC + O[N+](=O)[O-]: reverse of the nitration of the aromatic ring with nitric acid | 30.2 | 28.5
- C=COC(C=C)Cc1ccccc1 + CC#CC → C=CC(Cc1ccccc1)OC=CC#CC + C: reverse of the exchange of groups with methane | -6.1 | -4.7
- CC#CC=COC(CC)Cc1ccccc1 → C=CC(Cc1ccccc1)OC=CC#CC + [H][H]: reverse of the hydrogenation of the C=C bond | 31.3 | 22.1
- CC#CC=COC(Cc1ccccc1)C(Br)CBr → C=CC(Cc1ccccc1)OC=CC#CC + BrBr: reverse of the addition of bromine to the C=C bond | 30.8 | 17.9
- C=CC(Cc1ccccc1[N+](=O)[O-])OC=CC#CC + O → C=CC(Cc1ccccc1)OC=CC#CC + O[N+](=O)[O-]: reverse of the nitration of the aromatic ring with nitric acid | 28.6 | 27.1
- CC#CC=COC(Cc1ccccc1)C(C)O → C=CC(Cc1ccccc1)OC=CC#CC + O: reverse of the addition of water to the C=C bond | 13.5 | 1.8
- C=CC(Cc1ccc(Cl)cc1)OC=CC#CC + Cl → C=CC(Cc1ccccc1)OC=CC#CC + ClCl: reverse of the chlorination of the aromatic ring | 28.6 | 27.7
- C=CC(OC=CC#CC)C(Cl)c1ccccc1 + Cl → C=CC(Cc1ccccc1)OC=CC#CC + ClCl: reverse of the chlorination of a saturated carbon | 27.8 | 26.7